Proton affinities (computed, isolated molecules, 298.15 K, from a machine-learned potential, ±0.6 kcal/mol):

**O=C1CCC(C2CC2)CC1**

ion formed	atom	proton affinity (kcal/mol)
[OH+]=C1CCC(C2CC2)CC1	O	201.6

**COC(=O)c1cc(NC(C)=O)nc(Cl)n1**

ion formed	atom	proton affinity (kcal/mol)
COC(=O)c1cc(NC(C)=O)nc(Cl)[nH+]1	N	222.6
COC(=O)c1cc(NC(C)=[OH+])nc(Cl)n1	O	212.1
COC(=[OH+])c1cc(NC(C)=O)nc(Cl)n1	O	207.7

**O=C(Cc1ccccc1)C(O)Cc1ccccc1**

ion formed	atom	proton affinity (kcal/mol)
OC(Cc1ccccc1)C(=[OH+])Cc1ccccc1	O	207.8
O=C(Cc1ccccc1)C([OH2+])Cc1ccccc1	O	204.5

**CNC(C1Cc2[nH]ncc2SC(C#N)C1)S(C)(=O)=O**

ion formed	atom	proton affinity (kcal/mol)
CNC(C1Cc2[nH][nH+]cc2SC(C#N)C1)S(C)(=O)=O	N	219.4
C[NH2+]C(C1Cc2[nH]ncc2SC(C#N)C1)S(C)(=O)=O	N	210.7
CNC(C1Cc2[nH]ncc2SC(C#N)C1)S(C)(=O)=[OH+]	O	197.7
CNC(C1Cc2[nH]ncc2[SH+]C(C#N)C1)S(C)(=O)=O	S	193.3
CNC(C1Cc2[nH]ncc2SC(C#[NH+])C1)S(C)(=O)=O	N	191.3